**Isomers (calculated, gas phase, 298.15 K)**

**C8H10N2 (±0.009 eV)**

| isomer | enthalpy above the lowest of these (eV) |
| --- | --- |
| N#C[C@@H]1CCCC[C@H]1C#N | 0.000 |
| N#C[C@@H]1CCCC[C@@H]1C#N | 0.050 |

**C7H13NO3 (±0.009 eV)**

| isomer | enthalpy above the lowest of these (eV) |
| --- | --- |
| O=C(O)[C@@H]1CCC[C@H](CO)N1 | 0.000 |
| O=C(O)[C@@H]1CCC[C@@H](CO)N1 | 0.073 |

**C10H19NS (±0.01 eV)**

| isomer | enthalpy above the lowest of these (eV) |
| --- | --- |
| CN(C)[C@@H]1CC[C@H]2CC[C@H]2CS1 | 0.000 |
| CN(C)[C@@H]1CC[C@H]2CC[C@@H]2CS1 | 0.029 |
| CN(C)[C@@H]1CC[C@@H]2CC[C@@H]2CS1 | 0.030 |
| CN(C)[C@@H]1CC[C@@H]2CC[C@H]2CS1 | 0.065 |

**C10H11NO (±0.01 eV)**

| isomer | enthalpy above the lowest of these (eV) |
| --- | --- |
| C=C(/C=C/c1ccncc1)OC | 0.000 |
| C=C(/C=C\c1ccncc1)OC | 0.227 |

**C9H6O4 (±0.02 eV)**

| isomer | enthalpy above the lowest of these (eV) |
| --- | --- |
| O=C(O)C(=O)C(=O)c1ccccc1 | 0.000 |
| O=C(O)c1ccc(-c2ccco2)o1 | 0.406 |
| O=CC(=O)C(=O)Oc1ccccc1 | 0.820 |

**C6H12O3Si (±0.02 eV)**

| isomer | enthalpy above the lowest of these (eV) |
| --- | --- |
| C[Si](C)(C)[C@@H]1O[C@H]1C(=O)O | 0.000 |
| CC(=O)O[C@@H]([SiH3])C[C@H]1CO1 | 1.606 |

**C12H10O3 (±0.011 eV)**

| isomer | enthalpy above the lowest of these (eV) |
| --- | --- |
| C#CC(=O)/C=C/[C@@H](O)Oc1ccccc1 | 0.000 |
| C#CC(=O)/C=C\[C@@H](O)Oc1ccccc1 | 0.090 |

**C18H32N2O2 (±0.014 eV)**

| isomer | enthalpy above the lowest of these (eV) |
| --- | --- |
| CO[C@@H]1CC[C@@H](/C=N\[C@H]2CC[C@H]3CCCO[C@@H]32)CN1C(C)C | 0.000 |
| CO[C@@H]1CC[C@@H](/C=N/[C@@H]2CC[C@@H]3CCCO[C@@H]32)CN1C(C)C | 0.073 |
| CO[C@@H]1CC[C@H](/C=N/[C@@H]2CC[C@@H]3CCCO[C@@H]32)CN1C(C)C | 0.149 |
| CO[C@@H]1CC[C@@H](/C=N\[C@@H]2CC[C@H]3CCCO[C@@H]32)CN1C(C)C | 0.360 |